Tautomers, calculated (isolated molecules, 298.15 K, ±1.6 kJ/mol)

tautomer A: tautomer B; ΔH (A to B) (kJ/mol); ΔG (A to B) (kJ/mol); B at equilibrium (%)
C=C(O)C1CC(F)C1: CC(=O)C1CC(F)C1; -46.4; -49.7; >99
CC(O)=C1CC(F)C1: CC(=O)C1CC(F)C1; -48.1; -48.8; >99
CC(O)=C1CCCN1: CC(=O)C1CCCN1; -31.9; -33.0; >99
C=C(O)C1CCCN1: CC(=O)C1CCCN1; -41.0; -43.8; >99
CC(O)=C1CCCN1C: CC(=O)C1CCCN1C; -36.4; -39.3; >99
C=C(O)C1CCCN1C: CC(=O)C1CCCN1C; -33.9; -37.5; >99
CC(O)=C1CCCNC1: CC(=O)C1CCCNC1; -53.4; -50.5; >99
C=C(O)C1CCCNC1: CC(=O)C1CCCNC1; -37.4; -40.7; >99